Calculated conformers (isolated molecules, atoms numbered as in the SMILES, hydrogens last, ±0.1 kcal/mol)

**O=C(CCCc1cnccn1)[C@@H]1CC[C@H](NO)CC1**

conformer	shape	relative energy (kcal/mol)
1	O1-C2-C3-C4 16°; C2-C3-C4-C5 61°; C3-C4-C5-C6 52°; C4-C5-C6-C7 -124°; O1-C2-C12-C13 -100°; C2 on C12 equatorial; N16 on C15 axial	0.00
2	O1-C2-C3-C4 -32°; C2-C3-C4-C5 -80°; C3-C4-C5-C6 64°; C4-C5-C6-C7 -100°; O1-C2-C12-C13 9°; C2 on C12 equatorial; N16 on C15 axial	0.55
3	O1-C2-C3-C4 -3°; C2-C3-C4-C5 -72°; C3-C4-C5-C6 -180°; C4-C5-C6-C7 -106°; O1-C2-C12-C13 28°; C2 on C12 equatorial; N16 on C15 axial	0.84
4	O1-C2-C3-C4 4°; C2-C3-C4-C5 178°; C3-C4-C5-C6 177°; C4-C5-C6-C7 105°; O1-C2-C12-C13 40°; C2 on C12 equatorial; N16 on C15 axial	2.24
5	O1-C2-C3-C4 116°; C2-C3-C4-C5 165°; C3-C4-C5-C6 -71°; C4-C5-C6-C7 -86°; O1-C2-C12-C13 143°; C2 on C12 axial; N16 on C15 equatorial	2.80

**O=C(CCCc1cnccn1)[C@@H]1CC[C@@H](NO)CC1**

conformer	shape	relative energy (kcal/mol)
1	O1-C2-C3-C4 -9°; C2-C3-C4-C5 -68°; C3-C4-C5-C6 -63°; C4-C5-C6-C7 -94°; O1-C2-C12-C13 -92°; C2 on C12 equatorial; N16 on C15 equatorial	0.00
2	O1-C2-C3-C4 13°; C2-C3-C4-C5 66°; C3-C4-C5-C6 60°; C4-C5-C6-C7 86°; O1-C2-C12-C13 -105°; C2 on C12 equatorial; N16 on C15 equatorial	0.35
3	O1-C2-C3-C4 -97°; C2-C3-C4-C5 62°; C3-C4-C5-C6 66°; C4-C5-C6-C7 -107°; O1-C2-C12-C13 -163°; C2 on C12 equatorial; N16 on C15 equatorial	0.94
4	O1-C2-C3-C4 5°; C2-C3-C4-C5 178°; C3-C4-C5-C6 62°; C4-C5-C6-C7 -114°; O1-C2-C12-C13 -94°; C2 on C12 equatorial; N16 on C15 equatorial	1.50
5	O1-C2-C3-C4 100°; C2-C3-C4-C5 -178°; C3-C4-C5-C6 65°; C4-C5-C6-C7 -116°; O1-C2-C12-C13 -74°; C2 on C12 equatorial; N16 on C15 equatorial	3.32

**O=C(CCNNc1cccc(O)c1Cl)c1ccc2c(c1)OCCC2**

conformer	shape	relative energy (kcal/mol)
1	O1-C2-C3-C4 -72°; C2-C3-C4-N5 -56°; C3-C4-N5-N6 -68°; C4-N5-N6-C7 -93°; N5-N6-C7-C8 18°	0.00
2	O1-C2-C3-C4 -1°; C2-C3-C4-N5 -179°; C3-C4-N5-N6 -179°; C4-N5-N6-C7 -91°; N5-N6-C7-C8 -23°	0.03
3	O1-C2-C3-C4 0°; C2-C3-C4-N5 -64°; C3-C4-N5-N6 -57°; C4-N5-N6-C7 -139°; N5-N6-C7-C8 21°	1.56
4	O1-C2-C3-C4 -1°; C2-C3-C4-N5 -64°; C3-C4-N5-N6 -56°; C4-N5-N6-C7 -137°; N5-N6-C7-C8 20°	1.72
5	O1-C2-C3-C4 -63°; C2-C3-C4-N5 -52°; C3-C4-N5-N6 -54°; C4-N5-N6-C7 -144°; N5-N6-C7-C8 23°	2.38

**O=C(CCNc1ncn[nH]1)N1CCCCC1**

conformer	shape	relative energy (kcal/mol)
1	O1-C2-C3-C4 16°; C2-C3-C4-N5 74°; C3-C4-N5-C6 -121°; C4-N5-C6-N7 -143°; O1-C2-N11-C12 178°; hydrogen bond N10-H···O1 1.91 Å	0.00
2	O1-C2-C3-C4 16°; C2-C3-C4-N5 73°; C3-C4-N5-C6 -122°; C4-N5-C6-N7 -140°; O1-C2-N11-C12 1°; hydrogen bond N10-H···O1 1.92 Å	0.11
3	O1-C2-C3-C4 -5°; C2-C3-C4-N5 62°; C3-C4-N5-C6 162°; C4-N5-C6-N7 -18°; O1-C2-N11-C12 -5°; hydrogen bond N5-H···O1 2.10 Å	1.07
4	O1-C2-C3-C4 -87°; C2-C3-C4-N5 45°; C3-C4-N5-C6 -102°; C4-N5-C6-N7 -42°; O1-C2-N11-C12 1°	1.34

**O=C(CCNc1ncn[nH]1)c1ccc(CCO)cc1**

conformer	shape	relative energy (kcal/mol)
1	O1-C2-C3-C4 13°; C2-C3-C4-N5 72°; C3-C4-N5-C6 -124°; C4-N5-C6-N7 -141°; O1-C2-C11-C12 -7°; hydrogen bond N10-H···O1 2.02 Å	0.00
2	O1-C2-C3-C4 4°; C2-C3-C4-N5 -62°; C3-C4-N5-C6 -157°; C4-N5-C6-N7 19°; O1-C2-C11-C12 178°; hydrogen bond N5-H···O1 2.19 Å	0.63
3	O1-C2-C3-C4 4°; C2-C3-C4-N5 -63°; C3-C4-N5-C6 -159°; C4-N5-C6-N7 18°; O1-C2-C11-C12 177°; hydrogen bond N5-H···O1 2.19 Å	0.66
4	O1-C2-C3-C4 5°; C2-C3-C4-N5 -176°; C3-C4-N5-C6 -77°; C4-N5-C6-N7 14°; O1-C2-C11-C12 0°	1.46
5	O1-C2-C3-C4 -1°; C2-C3-C4-N5 65°; C3-C4-N5-C6 168°; C4-N5-C6-N7 157°; O1-C2-C11-C12 -1°; hydrogen bond N5-H···O1 2.25 Å	1.55

**O=C(CCO)C1(C(F)F)CNC1**

conformer	shape	relative energy (kcal/mol)
1	O1-C2-C3-C4 85°; C2-C3-C4-O5 79°; C3-C4-O5-H17 -64°; O1-C2-C6-C7 65°; C2-C6-C7-F8 -174°; hydrogen bond O5-H···N11 1.94 Å	0.00
2	O1-C2-C3-C4 14°; C2-C3-C4-O5 -66°; C3-C4-O5-H17 64°; O1-C2-C6-C7 29°; C2-C6-C7-F8 -171°; hydrogen bond O5-H···O1 2.14 Å	0.23
3	O1-C2-C3-C4 -116°; C2-C3-C4-O5 32°; C3-C4-O5-H17 -88°; O1-C2-C6-C7 -57°; C2-C6-C7-F8 -69°; hydrogen bond O5-H···N11 1.97 Å	2.23
4	O1-C2-C3-C4 -5°; C2-C3-C4-O5 -179°; C3-C4-O5-H17 -177°; O1-C2-C6-C7 -128°; C2-C6-C7-F8 50°	3.16